## Bond strengths, calculated (isolated molecules, 298.15 K, some bonds left out, ±0.4 kcal/mol)

### O=[N+]([O-])PCC1CO1

bond	radicals formed	bond dissociation enthalpy (kcal/mol)
N-P	O=[N+][O-] + [PH]CC1CO1	47.2
C-P	O=[N+]([O-])[PH] + [CH2]C1CO1	74.2
P-H	O=[N+]([O-])[P]CC1CO1 + [H] (hydrogen atom)	81.7
C-C	[CH2]P[N+](=O)[O-] + [CH]1CO1	93.6
C-H	O=[N+]([O-])P[CH]C1CO1 + [H] (hydrogen atom)	95.8
C-H	O=[N+]([O-])PC[C]1CO1 + [H] (hydrogen atom)	103.1
C-H	O=[N+]([O-])PCC1[CH]O1 + [H] (hydrogen atom)	104.0

### C=C(C)CC(F)=S

bond	radicals formed	bond dissociation enthalpy (kcal/mol)
C-H	C=C(C)[CH]C(F)=S + [H] (hydrogen atom)	77.4
C-C	[CH2]C(=C)C + F[C]=S	79.4
C-C	C=[C]C + [CH2]C(F)=S	83.5
C-H	[CH2]C(=C)CC(F)=S + [H] (hydrogen atom)	88.8
C-C	C=[C]CC(F)=S + [CH3] (methyl radical)	100.6
C-F	C=C(C)C[C]=S + [F] (fluorine atom)	111.8
C-H	[CH]=C(C)CC(F)=S + [H] (hydrogen atom)	112.3

### OB(O)c1ncns1

bond	radicals formed	bond dissociation enthalpy (kcal/mol)
C-H	OB(O)c1n[c]ns1 + [H] (hydrogen atom)	107.6
O-H	[O]B(O)c1ncns1 + [H] (hydrogen atom)	112.7
C-B	O[B]O + [c]1ncns1	116.2
B-O	[OH] (hydroxyl radical) + O[B]c1ncns1	146.4

### ClCC1CSCS1

bond	radicals formed	bond dissociation enthalpy (kcal/mol)
C-C	[CH2]Cl + [CH]1CSCS1	81.9
C-Cl	[Cl] (chlorine atom) + [CH2]C1CSCS1	85.0
C-H	ClCC1CS[CH]S1 + [H] (hydrogen atom)	87.3
C-H	ClC[C]1CSCS1 + [H] (hydrogen atom)	91.3
C-H	ClCC1[CH]SCS1 + [H] (hydrogen atom)	93.9
C-H	Cl[CH]C1CSCS1 + [H] (hydrogen atom)	98.7

### COC(=O)C=CCOO

bond	radicals formed	bond dissociation enthalpy (kcal/mol)
O-O	COC(=O)C=CC[O] + [OH] (hydroxyl radical)	43.8
C-O	[CH2]C=CC(=O)OC + [O]O	52.4
O-H	COC(=O)C=CCO[O] + [H] (hydrogen atom)	86.1
C-O	[CH3] (methyl radical) + [O]C(=O)C=CCOO	87.7
C-H	[CH2]OC(=O)C=CCOO + [H] (hydrogen atom)	99.2
C-O	C[O] (methoxy radical) + O=[C]C=CCOO	100.0
C-C	CO[C]=O + [CH]=CCOO	106.0
C-H	COC(=O)C=[C]COO + [H] (hydrogen atom)	110.3
C-H	COC(=O)[C]=CCOO + [H] (hydrogen atom)	112.7

### C=CCC=NCCl

bond	radicals formed	bond dissociation enthalpy (kcal/mol)
C-Cl	[CH2]N=CCC=C + [Cl] (chlorine atom)	71.8
C-N	C=CCC=[N] + [CH2]Cl	72.7
C-C	[CH2]C=C (allyl radical) + [CH]=NCCl	76.9
C-H	C=C[CH]C=NCCl + [H] (hydrogen atom)	77.4
C-H	C=CCC=N[CH]Cl + [H] (hydrogen atom)	85.2
C-C	[CH]=C (vinyl radical) + [CH2]C=NCCl	86.5
C-H	C=CC[C]=NCCl + [H] (hydrogen atom)	98.5
C-H	C=[C]CC=NCCl + [H] (hydrogen atom)	108.5
C-H	[CH]=CCC=NCCl + [H] (hydrogen atom)	111.8